# Conformers (calculated, gas phase, atoms numbered as in the SMILES, hydrogens last, machine-learned potential, ±0.1 kcal/mol)

## C#CCc1ncccc1-c1ccccc1

| conformer | shape | relative energy (kcal/mol) |
| --- | --- | --- |
| 1 | C2-C3-C4-N5 83°; C8-C9-C10-C11 51° | 0.00 |
| 2 | C2-C3-C4-N5 -119°; C8-C9-C10-C11 57° | 0.93 |
| 3 | C2-C3-C4-N5 -4°; C8-C9-C10-C11 87° | 2.87 |

## COc1c2c(cc3ncncc13)SCC2

| conformer | shape | relative energy (kcal/mol) |
| --- | --- | --- |
| 1 | C1-O2-C3-C4 85° | 0.00 |
| 2 | C1-O2-C3-C4 -93° | 0.19 |
| 3 | C1-O2-C3-C4 50° | 1.55 |

## CP(C)/C=C/C=N\C#N

| conformer | shape | relative energy (kcal/mol) |
| --- | --- | --- |
| 1 | C1-P2-C4-C5 126°; C4-C5-C6-N7 178° | 0.00 |
| 2 | C1-P2-C4-C5 128°; C4-C5-C6-N7 1° | 3.11 |
| 3 | C1-P2-C4-C5 52°; C4-C5-C6-N7 180° | 4.07 |
| 4 | C1-P2-C4-C5 -131°; C4-C5-C6-N7 1° | 4.31 |

## CP(C)/C=C\C=N\C#N

| conformer | shape | relative energy (kcal/mol) |
| --- | --- | --- |
| 1 | C1-P2-C4-C5 130°; C4-C5-C6-N7 180° | 0.00 |
| 2 | C1-P2-C4-C5 -79°; C4-C5-C6-N7 12° | 1.67 |
| 3 | C1-P2-C4-C5 52°; C4-C5-C6-N7 -180° | 5.56 |

## O=C(Cc1ccccc1)c1cccc(CO)c1

| conformer | shape | relative energy (kcal/mol) |
| --- | --- | --- |
| 1 | O1-C2-C3-C4 106°; C2-C3-C4-C5 126°; O1-C2-C10-C11 -3°; C13-C14-C15-O16 -152°; C14-C15-O16-H30 58° | 0.00 |
| 2 | O1-C2-C3-C4 -108°; C2-C3-C4-C5 -128°; O1-C2-C10-C11 1°; C13-C14-C15-O16 153°; C14-C15-O16-H30 -57° | 0.00 |
| 3 | O1-C2-C3-C4 -110°; C2-C3-C4-C5 -129°; O1-C2-C10-C11 5°; C13-C14-C15-O16 155°; C14-C15-O16-H30 -58° | 0.01 |
| 4 | O1-C2-C3-C4 104°; C2-C3-C4-C5 131°; O1-C2-C10-C11 -177°; C13-C14-C15-O16 47°; C14-C15-O16-H30 58° | 0.57 |
| 5 | O1-C2-C3-C4 104°; C2-C3-C4-C5 133°; O1-C2-C10-C11 -175°; C13-C14-C15-O16 55°; C14-C15-O16-H30 57° | 0.60 |

## Nc1cccnc1O

| conformer | shape | relative energy (kcal/mol) |
| --- | --- | --- |
| 1 | H9-N1-C2-C3 31°; N6-C7-O8-H14 0° | 0.00 |
| 2 | H9-N1-C2-C3 21°; N6-C7-O8-H14 -170° | 5.36 |